# Bond dissociation enthalpies (computed, isolated molecules, 298.15 K, ±0.6 kcal/mol)

## C=CC([SiH3])CC(C=C)CF

bond: radicals formed; bond dissociation enthalpy (kcal/mol)
C-C: vinyl radical, [CH]=C + C=CC(CF)C[CH][SiH3]; 97.6
C-Si: C=C[CH]CC(C=C)CF + [SiH3]; 70.8
C-C: C=C[CH][SiH3] + [CH2]C(C=C)CF; 73.6
C-C: [CH2]C([SiH3])C=C + C=C[CH]CF; 73.7
C-C: C=CC([SiH3])C[CH]CF + vinyl radical, [CH]=C; 100.6
C-C: C=C[CH]CC([SiH3])C=C + [CH2]F; 77.7
C-F: [CH2]C(C=C)CC([SiH3])C=C + fluorine atom, [F]; 112.9
C-H: [CH]=CC([SiH3])CC(C=C)CF + hydrogen atom, [H]; 111.4
C-H: C=[C]C([SiH3])CC(C=C)CF + hydrogen atom, [H]; 107.2
C-H: C=C[C]([SiH3])CC(C=C)CF + hydrogen atom, [H]; 84.5
Si-H: C=CC([SiH2])CC(C=C)CF + hydrogen atom, [H]; 92.5
C-H: C=CC([SiH3])[CH]C(C=C)CF + hydrogen atom, [H]; 98.0
C-H: C=C[C](CF)CC([SiH3])C=C + hydrogen atom, [H]; 85.0
C-H: C=[C]C(CF)CC([SiH3])C=C + hydrogen atom, [H]; 107.8
C-H: [CH]=CC(CF)CC([SiH3])C=C + hydrogen atom, [H]; 111.4
C-H: C=CC([SiH3])CC([CH]F)C=C + hydrogen atom, [H]; 100.4

## CCc1cccc(S(=O)(=O)NCC(C)=O)c1

C-C: methyl radical, [CH3] + [CH2]c1cccc(S(=O)(=O)NCC(C)=O)c1; 78.7
C-C: ethyl radical, [CH2]C + CC(=O)CNS(=O)(=O)c1c[c]ccc1; 103.6
C-S: CCc1c[c]ccc1 + CC(=O)CN[S](=O)=O; 86.6
N-S: CCc1cccc([S](=O)=O)c1 + CC(=O)C[NH]; 75.5
C-N: CCc1cccc(S([NH])(=O)=O)c1 + [CH2]C(C)=O; 85.4
C-C: [CH2]NS(=O)(=O)c1cccc(CC)c1 + acetyl radical, C[C]=O; 80.5
C-C: CCc1cccc(S(=O)(=O)NC[C]=O)c1 + methyl radical, [CH3]; 87.1
C-H: [CH2]Cc1cccc(S(=O)(=O)NCC(C)=O)c1 + hydrogen atom, [H]; 101.7
C-H: C[CH]c1cccc(S(=O)(=O)NCC(C)=O)c1 + hydrogen atom, [H]; 90.0
C-H: CCc1[c]ccc(S(=O)(=O)NCC(C)=O)c1 + hydrogen atom, [H]; 112.9
C-H: CCc1c[c]cc(S(=O)(=O)NCC(C)=O)c1 + hydrogen atom, [H]; 112.9
C-H: CCc1cc[c]c(S(=O)(=O)NCC(C)=O)c1 + hydrogen atom, [H]; 114.7
N-H: CCc1cccc(S(=O)(=O)[N]CC(C)=O)c1 + hydrogen atom, [H]; 104.6
C-H: CCc1cccc(S(=O)(=O)N[CH]C(C)=O)c1 + hydrogen atom, [H]; 83.3
C-H: [CH2]C(=O)CNS(=O)(=O)c1cccc(CC)c1 + hydrogen atom, [H]; 96.7
C-H: CCc1[c]c(S(=O)(=O)NCC(C)=O)ccc1 + hydrogen atom, [H]; 114.3